# Electron affinities of radicals, calculated (isolated molecules, 298.15 K, from a machine-learned potential, ±2 kJ/mol)

radical: anion; electron affinity (kJ/mol)
[C]#CC(N)C(=O)NCC(=O)O: [C-]#CC(N)C(=O)NCC(=O)O; 359
C#C[C](N)C(=O)NCC(=O)O: C#C[C-](N)C(=O)NCC(=O)O; 183
C#CC(N)C(=O)[N]CC(=O)O: C#CC(N)C(=O)[N-]CC(=O)O; 390
C#CC(N)C(=O)N[CH]C(=O)O: C#CC(N)C(=O)N[CH-]C(=O)O; 179
C#CC(N)C(=O)NCC([O])=O: C#CC(N)C(=O)NCC(=O)[O-]; 395
CCC1CC([NH])CO1: CCC1CC([NH-])CO1; 100
[C-]#[N+]CC([NH])=O: [C-]#[N+]CC([NH-])=O; 335
[O]C(=O)C(O)C(=O)OCC(F)(F)F: O=C([O-])C(O)C(=O)OCC(F)(F)F; 433
O=C(O)[C](O)C(=O)OCC(F)(F)F: O=C(O)[C-](O)C(=O)OCC(F)(F)F; 234
O=C([CH]Br)Oc1ccccc1: O=C([CH-]Br)Oc1ccccc1; 234